**Computed enthalpies of homolysis (isolated molecules, 298.15 K, some bonds left out, from a machine-learned potential, ±0.02 eV)**

**COC(CB(O)O)=NCCO**

bond	radicals formed	enthalpy of homolysis (eV)
C-O	methyl radical ([CH3]) + [O]C(CB(O)O)=NCCO	3.068
C-C	[CH2]N=C(CB(O)O)OC + [CH2]O	3.398
C-N	COC(=[N])CB(O)O + [CH2]CO	3.583
C-H	COC([CH]B(O)O)=NCCO + hydrogen atom ([H])	3.892
C-H	COC(CB(O)O)=N[CH]CO + hydrogen atom ([H])	3.923
C-C	CO[C]=NCCO + [CH2]B(O)O	4.083
C-H	COC(CB(O)O)=NC[CH]O + hydrogen atom ([H])	4.123
C-O	methoxy radical (C[O]) + OCCN=[C]CB(O)O	4.157
C-O	[CH2]CN=C(CB(O)O)OC + hydroxyl radical ([OH])	4.199
C-H	[CH2]OC(CB(O)O)=NCCO + hydrogen atom ([H])	4.289
C-B	[CH2]C(=NCCO)OC + O[B]O	4.357
O-H	COC(CB(O)O)=NCC[O] + hydrogen atom ([H])	4.630
O-H	COC(CB([O])O)=NCCO + hydrogen atom ([H])	5.069
B-O	COC(C[B]O)=NCCO + hydroxyl radical ([OH])	6.550

**CC(=O)CC1C=C1**

bond	radicals formed	enthalpy of homolysis (eV)
C-C	acetyl radical (C[C]=O) + [CH2]C1C=C1	3.420
C-C	methyl radical ([CH3]) + O=[C]CC1C=C1	3.635
C-C	[CH2]C(C)=O + [CH]1C=C1	3.659
C-H	CC(=O)[CH]C1C=C1 + hydrogen atom ([H])	3.800
C-H	[CH2]C(=O)CC1C=C1 + hydrogen atom ([H])	4.183
C-H	CC(=O)C[C]1C=C1 + hydrogen atom ([H])	4.291
C-H	CC(=O)CC1[C]=C1 + hydrogen atom ([H])	4.676

**N#Cc1csc(Br)n1**

bond	radicals formed	enthalpy of homolysis (eV)
C-Br	N#Cc1cs[c]n1 + bromine atom ([Br])	3.404
C-H	N#Cc1[c]sc(Br)n1 + hydrogen atom ([H])	5.194
C-C	[C]#N + Brc1n[c]cs1	5.732

**NC[SiH2]OCCO**

bond	radicals formed	enthalpy of homolysis (eV)
C-Si	[CH2]N + OCCO[SiH2]	3.614
C-N	amino radical ([NH2]) + [CH2][SiH2]OCCO	3.642
C-H	N[CH][SiH2]OCCO + hydrogen atom ([H])	3.819
C-C	[CH2]O[SiH2]CN + [CH2]O	3.881
Si-H	NC[SiH]OCCO + hydrogen atom ([H])	4.060
C-H	NC[SiH2]OC[CH]O + hydrogen atom ([H])	4.094
C-O	NC[SiH2][O] + [CH2]CO	4.212
C-H	NC[SiH2]O[CH]CO + hydrogen atom ([H])	4.240
N-H	[NH]C[SiH2]OCCO + hydrogen atom ([H])	4.266
C-O	[CH2]CO[SiH2]CN + hydroxyl radical ([OH])	4.386
O-H	NC[SiH2]OCC[O] + hydrogen atom ([H])	4.814
O-Si	NC[SiH2] + [O]CCO	5.207

**C#CC1CC(NN)C(C(=O)CC)C1**

bond	radicals formed	enthalpy of homolysis (eV)
N-N	C#CC1CC([NH])C(C(=O)CC)C1 + amino radical ([NH2])	2.831
C-N	C#CC1C[CH]C(C(=O)CC)C1 + [NH]N	2.849
N-H	C#CC1CC([N]N)C(C(=O)CC)C1 + hydrogen atom ([H])	3.459
N-H	C#CC1CC(N[NH])C(C(=O)CC)C1 + hydrogen atom ([H])	3.548
C-C	C#CC1C[CH]C(NN)C1 + CC[C]=O	3.595
C-C	C#CC1CC([C]=O)C(NN)C1 + ethyl radical ([CH2]C)	3.667
C-C	C#CC1CC(NN)C(C([CH2])=O)C1 + methyl radical ([CH3])	3.707
C-H	C#C[C]1CC(NN)C(C(=O)CC)C1 + hydrogen atom ([H])	3.713
C-H	C#CC1C[C](C(=O)CC)C(NN)C1 + hydrogen atom ([H])	3.837
C-H	C#CC1CC(NN)C(C(=O)[CH]C)C1 + hydrogen atom ([H])	3.969
C-H	C#CC1C[C](NN)C(C(=O)CC)C1 + hydrogen atom ([H])	3.983
C-H	C#CC1[CH]C(NN)C(C(=O)CC)C1 + hydrogen atom ([H])	4.290
C-H	C#CC1[CH]C(C(=O)CC)C(NN)C1 + hydrogen atom ([H])	4.297
C-H	C#CC1CC(NN)C(C(=O)C[CH2])C1 + hydrogen atom ([H])	4.427
C-C	[C]#C + CCC(=O)C1C[CH]CC1NN	5.297
C-H	[C]#CC1CC(NN)C(C(=O)CC)C1 + hydrogen atom ([H])	5.776

**CN=CS**

bond	radicals formed	enthalpy of homolysis (eV)
C-N	methyl radical ([CH3]) + [N]=CS	3.262
C-S	[CH]=NC + sulfanyl radical ([SH])	3.325
C-H	[CH2]N=CS + hydrogen atom ([H])	3.803
C-H	CN=[C]S + hydrogen atom ([H])	4.093

**CCOC(=O)NCN**

bond	radicals formed	enthalpy of homolysis (eV)
C-N	[CH2]NC(=O)OCC + amino radical ([NH2])	3.620
C-O	ethyl radical ([CH2]C) + NCNC([O])=O	3.902
C-C	methyl radical ([CH3]) + [CH2]OC(=O)NCN	3.906
C-N	CCOC([NH])=O + [CH2]N	4.021
C-H	CCOC(=O)N[CH]N + hydrogen atom ([H])	4.091
C-H	C[CH]OC(=O)NCN + hydrogen atom ([H])	4.237
C-O	CC[O] + NCN[C]=O	4.322
C-N	CCO[C]=O + [NH]CN	4.414
N-H	CCOC(=O)NC[NH] + hydrogen atom ([H])	4.441
C-H	[CH2]COC(=O)NCN + hydrogen atom ([H])	4.461
N-H	CCOC(=O)[N]CN + hydrogen atom ([H])	4.720